Enthalpies of homolysis (computed, gas phase, 298.15 K, some bonds left out, ±2 kJ/mol)

c1cc(CCCC2c3nn[nH]c3C3CCCCC23)c2n[nH]nc2c1

bond: radicals formed, enthalpy of homolysis (kJ/mol)
C-H: [c]1ccc(CCCC2c3nn[nH]c3C3CCCCC23)c2n[nH]nc12 + [H], 479.8
C-H: [c]1ccc2n[nH]nc2c1CCCC1c2nn[nH]c2C2CCCCC12 + [H], 467.8
C-H: [c]1cc(CCCC2c3nn[nH]c3C3CCCCC23)c2n[nH]nc2c1 + [H], 464.5
C-C: [c]1cccc2n[nH]nc12 + [CH2]CCC1c2nn[nH]c2C2CCCCC12, 447.1
N-H: c1cc(CCCC2c3nn[nH]c3C3CCCCC23)c2c(c1)=N[N]N=2 + [H], 423.7
C-H: [CH]1CCCC2C1c1[nH]nnc1C2CCCc1cccc2n[nH]nc12 + [H], 412.1
C-H: [CH]1CCC2c3[nH]nnc3C(CCCc3cccc4n[nH]nc34)C2C1 + [H], 411.5
N-H: c1cc(CCCC2C3=C([N]N=N3)C3CCCCC32)c2n[nH]nc2c1 + [H], 410.6
C-H: [CH]1CCC2C(CCCc3cccc4n[nH]nc34)c3nn[nH]c3C2C1 + [H], 410.3
C-H: [CH](Cc1cccc2n[nH]nc12)CC1c2nn[nH]c2C2CCCCC12 + [H], 407.0
C-H: [CH](CCc1cccc2n[nH]nc12)C1c2nn[nH]c2C2CCCCC12 + [H], 405.2
C-H: [CH]1CCCC2c3[nH]nnc3C(CCCc3cccc4n[nH]nc34)C12 + [H], 401.2
C-H: c1cc(CCCC2[C]3CCCCC3c3[nH]nnc32)c2n[nH]nc2c1 + [H], 386.3
C-C: [CH2]Cc1cccc2n[nH]nc12 + [CH2]C1c2nn[nH]c2C2CCCCC12, 384.4
C-H: c1cc(CCC[C]2c3nn[nH]c3C3CCCCC23)c2n[nH]nc2c1 + [H], 372.4
C-H: [CH](CCC1c2nn[nH]c2C2CCCCC12)c1cccc2n[nH]nc12 + [H], 351.7
C-H: c1cc(CCCC2c3nn[nH]c3[C]3CCCCC32)c2n[nH]nc2c1 + [H], 348.8
C-C: [CH2]CCc1cccc2n[nH]nc12 + [CH]1c2nn[nH]c2C2CCCCC12, 348.7
C-C: [CH2]c1cccc2n[nH]nc12 + [CH2]CC1c2nn[nH]c2C2CCCCC12, 320.1

CC(=O)OCCc1ccccc1

C-H: CC(=O)OCCc1cc[c]cc1 + [H], 472.5
C-H: CC(=O)OCCc1c[c]ccc1 + [H], 471.1
C-H: CC(=O)OCCc1[c]cccc1 + [H], 471.0
C-C: [CH2]COC(C)=O + [c]1ccccc1, 435.3
C-O: C[C]=O + [O]CCc1ccccc1, 419.0
C-H: CC(=O)O[CH]Cc1ccccc1 + [H], 412.3
C-H: [CH2]C(=O)OCCc1ccccc1 + [H], 412.1
C-C: [CH3] + O=[C]OCCc1ccccc1, 394.5
C-O: CC([O])=O + [CH2]Cc1ccccc1, 376.2
C-H: CC(=O)OC[CH]c1ccccc1 + [H], 373.3
C-C: [CH2]OC(C)=O + [CH2]c1ccccc1, 325.6

CSc1cccc2ccc(Br)cc12

C-H: CSc1cccc2c[c]c(Br)cc12 + [H], 478.0
C-H: CSc1cccc2ccc(Br)[c]c12 + [H], 477.5
C-H: CSc1cc[c]c2ccc(Br)cc12 + [H], 474.2
C-H: CSc1[c]ccc2ccc(Br)cc12 + [H], 474.0
C-H: CSc1cccc2[c]cc(Br)cc12 + [H], 473.4
C-H: CSc1c[c]cc2ccc(Br)cc12 + [H], 472.4
C-H: [CH2]Sc1cccc2ccc(Br)cc12 + [H], 395.5
C-S: C[S] + Brc1ccc2ccc[c]c2c1, 361.6
C-Br: CSc1cccc2cc[c]cc12 + [Br], 344.1
C-S: [CH3] + [S]c1cccc2ccc(Br)cc12, 273.8

CC(N)c1snnc1S

C-C: C[CH]N + Sc1[c]snn1, 437.9
C-H: [CH2]C(N)c1snnc1S + [H], 430.2
N-H: CC([NH])c1snnc1S + [H], 425.4
C-S: CC(N)c1[c]nns1 + [SH], 384.3
S-H: CC(N)c1snnc1[S] + [H], 336.1
C-H: C[C](N)c1snnc1S + [H], 325.2
C-C: [CH3] + N[CH]c1snnc1S, 287.3

O=C(NCO)c1cccc([N+](=O)[O-])c1

C-H: O=C(NCO)c1cc[c]c([N+](=O)[O-])c1 + [H], 484.7
C-H: O=C(NCO)c1[c]c([N+](=O)[O-])ccc1 + [H], 476.8
C-H: O=C(NCO)c1c[c]cc([N+](=O)[O-])c1 + [H], 475.9
C-H: O=C(NCO)c1[c]ccc([N+](=O)[O-])c1 + [H], 471.3
O-H: [O]CNC(=O)c1cccc([N+](=O)[O-])c1 + [H], 452.1
N-H: O=C([N]CO)c1cccc([N+](=O)[O-])c1 + [H], 451.5
C-C: O=[C]NCO + O=[N+]([O-])c1c[c]ccc1, 429.4
C-N: O=[C]c1cccc([N+](=O)[O-])c1 + [NH]CO, 413.1
C-N: [NH]C(=O)c1cccc([N+](=O)[O-])c1 + [CH2]O, 407.8
C-H: O=C(N[CH]O)c1cccc([N+](=O)[O-])c1 + [H], 388.7
C-O: [CH2]NC(=O)c1cccc([N+](=O)[O-])c1 + [OH], 387.1
C-N: O=C(NCO)c1c[c]ccc1 + O=[N+][O-], 305.0

O=[N+]([O-])CCCCCC(F)(F)F

C-F: O=[N+]([O-])CCCCC[C](F)F + [F], 534.7
C-H: O=[N+]([O-])CCCC[CH]C(F)(F)F + [H], 429.3
C-C: [CH2]CCCC[N+](=O)[O-] + F[C](F)F, 426.2
C-H: O=[N+]([O-])CCC[CH]CC(F)(F)F + [H], 419.4
C-H: O=[N+]([O-])CC[CH]CCC(F)(F)F + [H], 417.4
C-H: O=[N+]([O-])C[CH]CCCC(F)(F)F + [H], 416.9
C-H: O=[N+]([O-])[CH]CCCCC(F)(F)F + [H], 405.9
C-C: [CH2]CCC[N+](=O)[O-] + [CH2]C(F)(F)F, 388.2
C-C: [CH2]C[N+](=O)[O-] + [CH2]CCC(F)(F)F, 379.8
C-C: [CH2][N+](=O)[O-] + [CH2]CCCC(F)(F)F, 378.9
C-C: [CH2]CC[N+](=O)[O-] + [CH2]CC(F)(F)F, 377.8
C-N: O=[N+][O-] + [CH2]CCCCC(F)(F)F, 259.5

CN(C)c1cc(O)oc1-c1ccccc1

C-H: CN(C)c1[c]c(O)oc1-c1ccccc1 + [H], 507.6
C-C: CN(C)c1[c]oc(O)c1 + [c]1ccccc1, 493.4
C-O: CN(C)c1c[c]oc1-c1ccccc1 + [OH], 491.8
C-H: CN(C)c1cc(O)oc1-c1[c]cccc1 + [H], 473.5
C-H: CN(C)c1cc(O)oc1-c1cc[c]cc1 + [H], 472.8
C-H: CN(C)c1cc(O)oc1-c1c[c]ccc1 + [H], 470.1
C-N: C[N]C + Oc1c[c]c(-c2ccccc2)o1, 415.2
C-H: [CH2]N(C)c1cc(O)oc1-c1ccccc1 + [H], 388.8
C-N: [CH3] + C[N]c1cc(O)oc1-c1ccccc1, 255.1
O-H: CN(C)c1cc([O])oc1-c1ccccc1 + [H], 253.8